# Computed isomers (isolated molecules, 298.15 K, from a machine-learned potential, ±1 kJ/mol)

## C11H19NO

isomer: ΔH relative to the lowest isomer listed (kJ/mol)
CC(=O)N[C@H]1C[C@@H]2CCCCC[C@H]21: 10.6
CC(=O)N[C@H]1C[C@H]2CCCCC[C@@H]21: 3.8
CC(=O)N[C@H]1C[C@H]2CCCCC[C@H]21: 0.3
CC(=O)N[C@H]1C[C@@H]2CCCCC[C@@H]21: 0.0

## C8H9F3O

CC(=O)[C@H]1C[C@H]1/C=C\C(F)(F)F: 14.9
CC(=O)[C@H]1C[C@@H]1/C=C\C(F)(F)F: 12.7
CC(=O)[C@H]1C[C@H]1/C=C/C(F)(F)F: 5.0
CC(=O)[C@H]1C[C@@H]1/C=C/C(F)(F)F: 0.0

## C11H20N4O3

COC[C@]12CCNC[C@H]1[C@@H](C(N)=O)[C@@H](C(N)=O)N2: 22.5
COC[C@]12CCNC[C@H]1[C@H](C(N)=O)[C@H](C(N)=O)N2: 14.6
COC[C@]12CCNC[C@H]1[C@@H](C(N)=O)[C@H](C(N)=O)N2: 8.1
COC[C@]12CCNC[C@H]1[C@H](C(N)=O)[C@@H](C(N)=O)N2: 0.0